Bond dissociation enthalpies (computed, gas phase, 298.15 K, ±2 kJ/mol):

C#CCC1CCC(CCl)C1:

| bond | radicals formed | bond dissociation enthalpy (kJ/mol) |
| --- | --- | --- |
| C-H | [C]#CCC1CCC(CCl)C1 + [H] | 557 |
| C-C | [C]#C + [CH2]C1CCC(CCl)C1 | 525 |
| C-H | C#CCC1CCC([CH]Cl)C1 + [H] | 408 |
| C-H | C#CCC1[CH]C(CCl)CC1 + [H] | 407 |
| C-H | C#CCC1[CH]CC(CCl)C1 + [H] | 406 |
| C-H | C#CCC1C[CH]C(CCl)C1 + [H] | 405 |
| C-H | C#CC[C]1CCC(CCl)C1 + [H] | 402 |
| C-H | C#CCC1CC[C](CCl)C1 + [H] | 390 |
| C-H | C#C[CH]C1CCC(CCl)C1 + [H] | 374 |
| C-C | C#CCC1C[CH]CC1 + [CH2]Cl | 359 |
| C-Cl | C#CCC1CCC([CH2])C1 + [Cl] | 357 |
| C-C | C#C[CH2] + ClCC1C[CH]CC1 | 317 |

C#CCC1CCC(SC)C1:

| bond | radicals formed | bond dissociation enthalpy (kJ/mol) |
| --- | --- | --- |
| C-H | [C]#CCC1CCC(SC)C1 + [H] | 556 |
| C-C | [C]#C + [CH2]C1CCC(SC)C1 | 524 |
| C-H | C#CCC1[CH]CC(SC)C1 + [H] | 406 |
| C-H | C#CCC1[CH]C(SC)CC1 + [H] | 405 |
| C-H | C#CC[C]1CCC(SC)C1 + [H] | 403 |
| C-H | C#CCC1C[CH]C(SC)C1 + [H] | 400 |
| C-H | C#CCC1CCC(S[CH2])C1 + [H] | 393 |
| C-H | C#CCC1CC[C](SC)C1 + [H] | 379 |
| C-H | C#C[CH]C1CCC(SC)C1 + [H] | 375 |
| C-C | C#C[CH2] + CSC1C[CH]CC1 | 318 |
| C-S | C#CCC1CCC([S])C1 + [CH3] | 309 |
| C-S | C#CCC1C[CH]CC1 + C[S] | 294 |

C#CCC1CCC(c2ccc(C)cc2)C1:

| bond | radicals formed | bond dissociation enthalpy (kJ/mol) |
| --- | --- | --- |
| C-H | [C]#CCC1CCC(c2ccc(C)cc2)C1 + [H] | 556 |
| C-C | [C]#C + [CH2]C1CCC(c2ccc(C)cc2)C1 | 526 |
| C-H | C#CCC1CCC(c2c[c]c(C)cc2)C1 + [H] | 470 |
| C-H | C#CCC1CCC(c2[c]cc(C)cc2)C1 + [H] | 468 |
| C-C | C#CCC1CCC(c2cc[c]cc2)C1 + [CH3] | 432 |
| C-C | C#CCC1C[CH]CC1 + Cc1cc[c]cc1 | 417 |
| C-H | C#CCC1[CH]CC(c2ccc(C)cc2)C1 + [H] | 406 |
| C-H | C#CCC1[CH]C(c2ccc(C)cc2)CC1 + [H] | 405 |
| C-H | C#CCC1C[CH]C(c2ccc(C)cc2)C1 + [H] | 403 |
| C-H | C#CC[C]1CCC(c2ccc(C)cc2)C1 + [H] | 402 |
| C-H | C#CCC1CCC(c2ccc([CH2])cc2)C1 + [H] | 375 |
| C-H | C#C[CH]C1CCC(c2ccc(C)cc2)C1 + [H] | 375 |
| C-H | C#CCC1CC[C](c2ccc(C)cc2)C1 + [H] | 348 |
| C-C | C#C[CH2] + Cc1ccc(C2C[CH]CC2)cc1 | 318 |